A relaxed molecule, computed positions (Å). Atoms in no particular order

{"atoms": ["H", "H", "H", "H", "H", "C", "H", "C", "C", "C", "H", "H", "C", "C", "H", "C", "F", "C", "H", "C", "H"],
 "positions": [[-1.722, -0.531, -2.651], [0.072, 1.325, 3.392], [-3.367, -1.126, -0.129], [-1.497, 0.287, 0.31], [0.715, -0.382, -1.681], [-3.086, -1.148, -1.173], [-3.718, -1.705, -1.848], [3.736, -0.581, -0.02], [0.838, 0.363, 1.684], [2.632, -0.112, 0.1], [4.714, -0.978, -0.128], [0.248, -1.398, -0.323], [1.274, 0.421, 0.245], [0.314, -0.365, -0.666], [0.892, -0.612, 2.157], [-1.078, 0.23, -0.696], [-0.968, 1.549, -1.157], [-1.997, -0.513, -1.603], [0.334, 2.394, 1.905], [0.39, 1.416, 2.363], [1.274, 1.462, -0.079]]}

Bonds of each atom but hydrogen, with their lengths:
C6: H3 1.081, H7 1.079, C18 1.332
C8: C10 1.205, H11 1.061
C9: C13 1.505, H15 1.085, C20 1.331
C10: C8 1.205, C13 1.466
C13: C9 1.505, C10 1.466, C14 1.539, H21 1.090
C14: H5 1.091, H12 1.090, C13 1.539, C16 1.514
C16: H4 1.091, C14 1.514, F17 1.402, C18 1.490
F17: C16 1.402
C18: H1 1.084, C6 1.332, C16 1.490
C20: H2 1.081, C9 1.331, H19 1.081

Double bonds: C6=C18, C9=C20
Triple bond: C8#C10

C13 [C@H]: H21, C9, C14 anticlockwise seen from C10
C16 [C@@H]: H4, F17, C18 clockwise seen from C14

SMILES: C#C[C@H](C=C)C[C@@H](F)C=C

Atoms in the order of the SMILES: C8, C10, C13, C9, C20, C14, C16, F17, C18, C6